# Computed geometry and vibrations of C#CC[C@@H](C=O)/C=C\C(F)F, C8H8F2O (isolated molecules, Å, at the energy minimum)

Vibrational wavenumbers, cm⁻¹: 26, 38, 65, 82, 116, 146, 187, 241, 320, 338, 351, 409, 484, 503, 612, 649, 655, 670, 690, 751, 835, 893, 978, 992, 1012, 1033, 1065, 1114, 1145, 1154, 1214, 1259, 1274, 1321, 1367, 1374, 1393, 1411, 1448, 1479, 1707, 1776, 2178, 2968, 3048, 3064, 3088, 3108, 3160, 3205, 3463
Zero-point energy: 88.4 kcal/mol
Entropy at 298.15 K (vibrations below 60 cm^-1 counted as 60): 452.7 J/(mol K)
Rotational constants (GHz): 1.304, 0.724, 0.516

19
C#CC[C@@H](C=O)/C=C\C(F)F
C 2.6849 0.1884 -1.7818
C -0.0832 -1.3907 1.2567
F 0.6478 -1.1947 3.4618
H -2.4564 0.8037 0.6528
H -0.1136 1.7388 -2.0746
H -0.0659 -2.4447 1.4943
H 1.1695 0.1674 2.1185
H -0.4473 0.0792 -2.4968
H -0.6983 -1.6926 -0.7110
C 0.3211 -0.4715 2.3635
C 0.0709 0.7086 -1.7725
O -2.6044 1.2483 -1.3070
F -0.7133 0.3499 2.7183
C -0.5204 0.4754 -0.3828
H -0.0105 1.1093 0.3479
C 1.5036 0.4267 -1.7982
C -1.9852 0.8807 -0.3405
H 3.7257 -0.0198 -1.7907
C -0.4249 -0.9624 0.0422